**Calculated tautomeric equilibria (isolated molecules, 298.15 K, ±0.016 eV)**

| tautomer A | tautomer B | ΔH (A to B) (eV) | ΔG (A to B) (eV) |
| --- | --- | --- | --- |
| CC(=O)NN1CC1 | CC(O)=NN1CC1 | -0.004 | 0.016 |
| CC(=O)NN1CC1 | C=C(O)NN1CC1 | 0.928 | 0.957 |
| CC(=O)NN1CC1CO | CC(O)=NN1CC1CO | 0.109 | 0.138 |
| CC(=O)NN1CC1CO | C=C(O)NN1CC1CO | 1.095 | 1.105 |
| CN1CC1C(=O)O | CN1CC1=C(O)O | 1.731 | 1.671 |
| CSN1CC1C(C)=O | C=C(O)C1CN1SC | 0.405 | 0.450 |
| CSN1CC1C(C)=O | CSN1CC1=C(C)O | 0.850 | 0.851 |